# Electron affinities of radicals (computed, isolated molecules, 298.15 K, ±0.02 eV)

radical: anion; electron affinity (eV)
[O]NCc1nnno1: [O-]NCc1nnno1; 1.254
O[N]Cc1nnno1: O[N-]Cc1nnno1; 1.311
C#CCNC(=O)[CH]Cc1ccccc1: C#CCNC(=O)[CH-]Cc1ccccc1; 1.841
[CH2]C(=O)OC1CCN(CO)C1: [CH2-]C(=O)OC1CCN(CO)C1; 2.193
CS(=O)(=O)[CH]CCCS: CS(=O)(=O)[CH-]CCCS; 2.237
CC(=O)OC1CCN(C[O])C1: CC(=O)OC1CCN(C[O-])C1; 2.266
[CH2]S(=O)(=O)CCCCS: [CH2-]S(=O)(=O)CCCCS; 2.405
CS(=O)(=O)CCCC[S]: CS(=O)(=O)CCCC[S-]; 2.626
C#CC[N]C(=O)CCc1ccccc1: C#CC[N-]C(=O)CCc1ccccc1; 3.060
[C]#CCNC(=O)CCc1ccccc1: [C-]#CCNC(=O)CCc1ccccc1; 3.354